## Isomers (calculated, gas phase, 298.15 K)

### C7H10N2 (±0.8 kJ/mol)

{"isomer": "N#C[C@H]1C[N@]1C1CCC1", "relative_enthalpy_kj_per_mol": 1}
{"isomer": "N#C[C@H]1C[N@@]1C1CCC1", "relative_enthalpy_kj_per_mol": 0}

### C11H9FO2 (±3 kJ/mol)

{"isomer": "OCc1cc(F)c(-c2ccccc2)o1", "relative_enthalpy_kj_per_mol": 25}
{"isomer": "O=C(C(=O)C1CC1)c1ccc(F)cc1", "relative_enthalpy_kj_per_mol": 42}
{"isomer": "COc1ccc(-c2ccc(F)cc2)o1", "relative_enthalpy_kj_per_mol": 31}
{"isomer": "OCc1ccc(-c2ccc(F)cc2)o1", "relative_enthalpy_kj_per_mol": 0}

### C13H14F2O2 (±1.1 kJ/mol)

{"isomer": "C=C(CO/C=C\\c1ccc(OC)cc1)C(F)F", "relative_enthalpy_kj_per_mol": 0}
{"isomer": "C=C(CO/C=C/c1ccc(OC)cc1)C(F)F", "relative_enthalpy_kj_per_mol": 2}

### C5H5N5O2 (±0.9 kJ/mol)

{"isomer": "C#Cc1noc(N(N)/C=N\\O)n1", "relative_enthalpy_kj_per_mol": 10}
{"isomer": "C#Cc1noc(N(N)/C=N/O)n1", "relative_enthalpy_kj_per_mol": 0}

### C10H8FNO4 (±1.1 kJ/mol)

{"isomer": "O=C(/C=C(/O)c1ccc([N+](=O)[O-])cc1)CF", "relative_enthalpy_kj_per_mol": 54}
{"isomer": "O=C(/C=C(\\O)c1ccc([N+](=O)[O-])cc1)CF", "relative_enthalpy_kj_per_mol": 0}

### C9H12 (±0.8 kJ/mol)

{"isomer": "C#CC/C(C)=C/C(=C)C", "relative_enthalpy_kj_per_mol": 1}
{"isomer": "C#CC/C(C)=C\\C(=C)C", "relative_enthalpy_kj_per_mol": 0}